Fish of single atoms of S, S15, computed

Start (Å):
S (5.55, 0.04, -0.10); S (3.78, 0.87, -0.06); S (2.07, 1.91, 0.09); S (0.35, 2.66, 0.04); S (-1.16, 1.75, -0.08); S (-2.75, 0.40, 0.03); S (-4.27, -0.91, -0.03); S (-5.58, -2.05, -0.07); S (-5.64, -0.12, 0.06); S (-5.61, 1.91, -0.01); S (-4.18, 0.85, 0.03); S (-1.28, -1.77, -0.07); S (0.32, -2.60, -0.08); S (2.04, -1.84, -0.09); S (3.93, -0.91, 0.03)

Relaxed: 5 S3
Energy released: 3408 kJ/mol, ±2%

Relaxed positions (Å):
S 4.09 -0.36 0.46
S 3.25 0.31 -1.32
S 0.36 0.01 1.14
S 0.95 1.74 0.55
S -0.21 2.61 -0.71
S -2.10 1.50 2.53
S -3.03 -1.69 1.72
S -3.99 -3.38 0.99
S -4.78 -1.49 0.65
S -4.18 1.78 0.02
S -2.85 2.59 1.14
S -2.44 -1.05 -1.81
S -0.55 -1.14 -2.03
S 0.30 0.28 -3.02
S 2.75 -1.54 -0.59

Heated to 2200 K, 1.5 ps at each temperature: 3 S3 and 3 S2

House of single atoms of O, O16

Start (Å):
O -2.62 -0.04 0.07
O -1.42 -0.06 -0.01
O -0.08 -0.04 -0.07
O 1.20 0.05 0.04
O 2.31 -0.02 0.18
O 2.77 0.87 0.02
O 2.69 2.20 -0.04
O 2.63 3.49 0.04
O 1.92 4.29 0.10
O 1.07 5.26 0.03
O 0.09 6.17 0.02
O -0.68 5.46 -0.04
O -1.68 4.77 -0.01
O -2.61 3.71 -0.07
O -2.66 2.54 0.00
O -2.79 1.26 -0.06

Relaxed: 4 O3 and 2 O2
Energy released: 5154 kJ/mol, ±2%

Heated to 2200 K, 1.5 ps at each temperature: 3 O3, 3 O2 and O

Wheel of single atoms of C and H, C13H14

Start (Å):
H 2.89 -0.04 0.06
C 2.63 0.87 -0.04
H 2.06 1.72 -0.03
C 1.46 2.45 0.05
H 0.42 2.54 -0.04
C -0.43 2.69 0.08
H -1.25 2.45 -0.01
C -2.10 1.62 -0.02
H -2.51 0.95 -0.08
C -2.73 -0.00 0.01
H -2.46 -1.04 0.08
C -2.10 -1.71 0.01
H -1.42 -2.48 -0.06
C -0.48 -2.67 -0.03
H 0.52 -2.70 -0.09
C 1.49 -2.40 -0.07
H 2.15 -1.75 -0.01
C 2.58 -0.93 0.01
H -1.83 0.03 0.01
C -0.96 0.01 -0.01
H 0.04 0.05 -0.01
C 0.95 -0.03 -0.00
H 1.89 0.08 0.02
C 0.07 -1.89 0.06
H 0.01 -0.93 0.00
C 0.02 0.97 -0.08
H 0.01 1.83 0.10

Relaxed: C4H5, C3H5, C4H2 and C2H2
Energy released: 2846 kcal/mol, ±2%

Relaxed positions (Å):
H (4.35, -0.07, 0.46); C (2.67, 3.82, -0.14); H (3.62, 4.33, -0.02); C (1.64, 4.11, 0.61); H (-0.45, 4.49, 0.60); C (0.24, 3.67, 0.77); H (0.02, 2.86, 0.06); C (-3.34, 1.92, -0.01); H (-4.87, 0.38, -0.65); C (-4.14, 1.10, -0.35); H (-2.36, -3.12, -1.70); C (-2.15, -3.48, -0.70); H (-2.99, -3.76, -0.08); C (-0.92, -3.57, -0.27); H (0.80, -5.67, -0.50); C (1.17, -4.78, -0.01); H (2.18, -4.77, 0.35); C (3.30, -0.07, 0.30); H (-2.62, 2.65, 0.29); C (-0.45, -0.07, -0.28); H (-1.50, -0.06, -0.42); C (2.10, -0.07, 0.10); H (2.61, 3.06, -0.91); C (0.36, -3.66, 0.14); H (0.78, -2.78, 0.63); C (0.75, -0.06, -0.10); H (0.07, 3.28, 1.77)